Enthalpies of isomers (computed, isolated molecules, 298.15 K):

C9H11FS (±0.009 eV):

isomer: relative enthalpy (eV)
- C#CC/C=C/S[C@H](C=C)CF: 0.019
- C#CC/C=C\S[C@H](C=C)CF: 0.000

C5H9NOS (±0.016 eV):

- C=CC/C(=N\O)SC: 2.186
- CC(=O)NCC(C)=S: 0.000
- CS/C=C\CC(N)=O: 0.024
- C/N=C(\S)C[C@H]1CO1: 1.631
- C=CC/C(CS)=N/O: 2.136

C12H13ClO2 (±0.011 eV):

- CO[C@H]1CC[C@H](c2ccc(Cl)cc2)C1=O: 0.047
- CO[C@H]1CC[C@@H](c2ccc(Cl)cc2)C1=O: 0.000

C7H8N2O4S (±0.03 eV):

- CO/N=C\c1nc(OC(=O)OC)cs1: 1.770
- Cc1cc([N+](=O)[O-])cc(S(N)(=O)=O)c1: 2.515
- O=[N+]([O-])[C@]1(CO)CCOc2ncsc21: 2.826
- COC(=O)c1cnc(/C(CO)=N\O)s1: 1.345
- COC(=O)c1ccc(S(N)(=O)=O)nc1: 0.000
- CS(=O)(=O)COC(=O)c1ccnnc1: 1.383

C14H16O2 (±0.011 eV):

- C=C/C=C/CO[C@H](C=C)Oc1ccccc1: 0.000
- C=C/C=C\CO[C@H](C=C)Oc1ccccc1: 0.044

C10H9Br (±0.02 eV):

- BrCC=C=Cc1ccccc1: 0.000
- Cc1ccc(C=C=CBr)cc1: 0.021

C13H25N2O2PS2 (±0.013 eV):

- CP(C)[C@H]1O[C@@H]1NC[C@H]1C[C@H]2O[C@H](S)NCC[C@@H]2CS1: 0.142
- CP(C)[C@H]1O[C@H]1NC[C@@H]1C[C@H]2O[C@@H](S)NCC[C@H]2CS1: 0.069
- CP(C)[C@H]1O[C@H]1NC[C@@H]1C[C@@H]2O[C@H](S)NCC[C@H]2CS1: 0.000
- CP(C)[C@H]1O[C@H]1NC[C@@H]1C[C@H]2O[C@@H](S)NCC[C@@H]2CS1: 0.160

C5H11NO (±0.014 eV):

- CCC(=O)CCN: 0.018
- CN[C@H]1C[C@@H]1OC: 1.839
- CC(=O)[C@H](C)CN: 0.000
- C/N=C(\C)CCO: 0.541
- C=CC[C@](C)(N)O: 0.335
- C[C@H]1CCOCN1: 0.346
- C[C@H](CN)CC=O: 0.293
- OCN1CCCC1: 0.498